# Calculated torsional energies (gas phase, the rest relaxed at each angle, atoms numbered as in the SMILES, hydrogens last, ±0.1 kcal/mol)

## C=C[C@@H]1C[C@@H]1C1CC1

C1-C2-C3-C4 angle (degrees)	relative energy (kcal/mol)
-150	0.0
-120	0.8
-90	2.5
-60	1.9
-30	0.6
0	0.8
30	2.5
60	3.9
90	2.6
120	1.8
150	2.3
180	1.1

## c1ccc(OC2=NOCC2)cc1

C3-C4-O5-C6 angle (degrees)	relative energy (kcal/mol)
-150	0.1
-120	0.0
-90	0.1
-60	0.0
-30	0.1
0	0.0
30	0.1
60	0.0
90	0.1
120	0.0
150	0.1
180	0.0

## C[P@@H]CC#N

C1-P2-C3-C4 angle (degrees)	relative energy (kcal/mol)
-150	3.5
-120	3.8
-90	1.9
-60	1.3
-30	2.9
0	2.7
30	0.6
60	0.3
90	2.5
120	3.4
150	2.1
180	2.0

## C#C[C@@H](C)CO

C2-C3-C5-O6 angle (degrees)	relative energy (kcal/mol)
-150	4.2
-120	7.0
-90	4.4
-60	2.7
-30	5.1
0	5.8
30	2.3
60	0.0
90	2.5
120	5.1
150	3.0
180	1.4

## C[Si](C)(C)[C@@H]1CCOC1=O

C1-Si2-C5-C6 angle (degrees)	relative energy (kcal/mol)
-150	0.8
-120	2.7
-90	2.1
-60	0.1
-30	0.9
0	2.8
30	1.9
60	0.1
90	0.9
120	2.8
150	2.1
180	0.1